Calculated proton affinities (gas phase, 298.15 K, ±0.6 kcal/mol)

O=C(O)c1ccc(Cc2ccccc2)s1:

ion formed,atom,proton affinity (kcal/mol)
OC(=[OH+])c1ccc(Cc2ccccc2)s1,O,203.4

O=C(C=CCc1ccccc1)CC(F)(F)F:

ion formed,atom,proton affinity (kcal/mol)
[OH+]=C(C=CCc1ccccc1)CC(F)(F)F,O,200.7

COC(Cc1cccs1)=NCOC(F)(F)F:

ion formed,atom,proton affinity (kcal/mol)
COC(Cc1cccs1)=[NH+]COC(F)(F)F,N,225.7
C[OH+]C(Cc1cccs1)=NCOC(F)(F)F,O,188.8

C#Cc1cnccc1C(C)C:

ion formed,atom,proton affinity (kcal/mol)
C#Cc1c[nH+]ccc1C(C)C,N,225.9

C=CCC(=O)OOC(C)=O:

ion formed,atom,proton affinity (kcal/mol)
C=CCC(=[OH+])OOC(C)=O,O,193.7
C=CCC(=O)OOC(C)=[OH+],O,191.9

CC(O)CCC(C)(C)C:

ion formed,atom,proton affinity (kcal/mol)
CC([OH2+])CCC(C)(C)C,O,194.4

N#Cc1cncc(-c2ccccc2)c1:

ion formed,atom,proton affinity (kcal/mol)
N#Cc1c[nH+]cc(-c2ccccc2)c1,N,214.4
[NH+]#Cc1cncc(-c2ccccc2)c1,N,191.7

CC(=O)NCOC(=O)CNC(C)=O:

ion formed,atom,proton affinity (kcal/mol)
CC(=O)NCOC(=O)CNC(C)=[OH+],O,222.6
CC(=O)NCC(=O)OCNC(C)=[OH+],O,219.2

Oc1c[nH]c2cc(Cl)ccc12:

ion formed,atom,proton affinity (kcal/mol)
[OH2+]c1c[nH]c2cc(Cl)ccc12,O,179.9